# Computed bond dissociation enthalpies of C=CNC(C=C)C(=C)C (gas phase, 298.15 K, ±0.02 eV)

bond: radicals formed; bond dissociation enthalpy (eV)
C-H: [CH]=CNC(C=C)C(=C)C + hydrogen atom, [H]; 4.916
C-H: [CH]=C(C)C(C=C)NC=C + hydrogen atom, [H]; 4.859
C-H: [CH]=CC(NC=C)C(=C)C + hydrogen atom, [H]; 4.781
C-H: C=[C]C(NC=C)C(=C)C + hydrogen atom, [H]; 4.712
C-H: C=[C]NC(C=C)C(=C)C + hydrogen atom, [H]; 4.652
C-N: vinyl radical, [CH]=C + C=CC([NH])C(=C)C; 4.355
C-C: C=[C]C(C=C)NC=C + methyl radical, [CH3]; 4.330
C-H: [CH2]C(=C)C(C=C)NC=C + hydrogen atom, [H]; 3.874
N-H: C=C[N]C(C=C)C(=C)C + hydrogen atom, [H]; 3.736
C-C: C=CN[CH]C(=C)C + vinyl radical, [CH]=C; 3.460
C-C: C=C[CH]NC=C + C=[C]C; 3.296
C-H: C=CN[C](C=C)C(=C)C + hydrogen atom, [H]; 3.246
C-N: C=C[NH] + C=C[CH]C(=C)C; 2.103